**Computed electron affinities of radicals (isolated molecules, 298.15 K, machine-learned potential, ±2 kJ/mol)**

radical,anion,electron affinity (kJ/mol)
[C]#CC1COC(N(C)C)C1,[C-]#CC1COC(N(C)C)C1,301